Computed isomers of C6H15BO4 (gas phase, 298.15 K, from a machine-learned potential, ±2 kJ/mol)

isomer: relative enthalpy (kJ/mol)
- CCCC(OC)(OC)B(O)O: 78.4
- CC(C)COCOCB(O)O: 62.3
- CC(C)C[C@H](O)[C@H](O)B(O)O: 0.0
- CCC(CB(O)O)(OC)OC: 46.9